**Vibrations, calculated (isolated molecules, harmonic)**

O=C(O)[C@H]1CC[C@H]2N[C@@](Cl)(C(=O)Oc3ncsn3)CC[C@@H]2O1, C12H14ClN3O5S:

Harmonic vibrations (cm^-1): 16, 26, 39, 46, 56, 72, 96, 113, 126, 168, 169, 171, 203, 222, 300, 310, 312, 333, 362, 398, 419, 433, 461, 482, 498, 511, 527, 544, 579, 607, 633, 656, 697, 717, 724, 733, 745, 748, 803, 827, 850, 859, 875, 886, 888, 902, 910, 957, 987, 1002, 1016, 1054, 1057, 1080, 1120, 1132, 1140, 1144, 1188, 1203, 1234, 1239, 1258, 1258, 1268, 1278, 1310, 1317, 1333, 1345, 1351, 1355, 1358, 1380, 1388, 1394, 1410, 1418, 1425, 1433, 1481, 1492, 1502, 1508, 1514, 1534, 1834, 1847, 2983, 3005, 3033, 3051, 3052, 3058, 3060, 3102, 3110, 3130, 3142, 3237, 3545, 3665
Zero-point energy: 716 kJ/mol
Entropy at 298.15 K (vibrations below 60 cm^-1 counted as 60): 608.8 J/(mol K)
Rotational constants (GHz): 0.844, 0.088, 0.088

C=CC[C@H](CN)COC, C7H15NO:

Harmonic vibrations (cm^-1): 66, 74, 99, 102, 143, 186, 227, 243, 293, 322, 338, 366, 434, 498, 636, 677, 794, 888, 901, 932, 941, 949, 965, 1008, 1024, 1057, 1078, 1152, 1157, 1174, 1188, 1212, 1237, 1245, 1277, 1302, 1324, 1357, 1383, 1399, 1416, 1426, 1458, 1482, 1492, 1496, 1500, 1512, 1526, 1670, 1693, 2966, 2996, 3003, 3004, 3022, 3033, 3052, 3084, 3092, 3133, 3141, 3141, 3232, 3510, 3594
Zero-point energy: 570 kJ/mol
Entropy at 298.15 K (vibrations below 60 cm^-1 counted as 60): 431.3 J/(mol K)
Rotational constants (GHz): 2.630, 0.899, 0.821

O=C=NCCF, C3H4FNO:

Harmonic vibrations (cm^-1): 55, 93, 222, 323, 512, 600, 657, 843, 894, 1016, 1100, 1128, 1269, 1302, 1394, 1428, 1468, 1505, 1513, 2318, 3064, 3068, 3118, 3131
Zero-point energy: 192 kJ/mol
Entropy at 298.15 K (vibrations below 60 cm^-1 counted as 60): 332.4 J/(mol K)
Rotational constants (GHz): 6.706, 2.545, 1.940

CC(C)(C)C=C=CC1CC1, C10H16:

Harmonic vibrations (cm^-1): 36, 61, 65, 142, 165, 230, 281, 285, 307, 325, 348, 361, 385, 391, 481, 557, 639, 762, 767, 780, 808, 840, 900, 909, 934, 948, 956, 962, 999, 1050, 1051, 1054, 1077, 1084, 1128, 1148, 1204, 1221, 1238, 1248, 1297, 1317, 1397, 1398, 1401, 1424, 1452, 1470, 1483, 1489, 1490, 1505, 1510, 1512, 1523, 2019, 3023, 3025, 3031, 3099, 3102, 3105, 3108, 3110, 3113, 3118, 3137, 3143, 3147, 3164, 3230, 3243
Zero-point energy: 608 kJ/mol
Entropy at 298.15 K (vibrations below 60 cm^-1 counted as 60): 441.1 J/(mol K)
Rotational constants (GHz): 2.581, 0.685, 0.648

Cc1cc(N(N)CC(=O)c2ccccc2Cl)ns1, C12H12ClN3OS:

Harmonic vibrations (cm^-1): 20, 24, 45, 54, 76, 99, 139, 164, 173, 179, 208, 264, 277, 295, 319, 364, 388, 406, 429, 442, 478, 495, 507, 541, 567, 595, 596, 665, 702, 709, 718, 745, 773, 821, 842, 851, 883, 900, 967, 977, 986, 1003, 1005, 1015, 1058, 1063, 1088, 1101, 1150, 1174, 1177, 1208, 1244, 1249, 1298, 1315, 1324, 1344, 1385, 1417, 1444, 1458, 1471, 1489, 1492, 1506, 1509, 1601, 1614, 1640, 1672, 1740, 3048, 3076, 3116, 3136, 3137, 3192, 3202, 3211, 3217, 3252, 3463, 3577
Zero-point energy: 596 kJ/mol
Entropy at 298.15 K (vibrations below 60 cm^-1 counted as 60): 555.4 J/(mol K)
Rotational constants (GHz): 0.625, 0.212, 0.178

C=Cn1nnc(S(=O)(=O)Nc2cncs2)c1O, C7H7N5O3S2:

Harmonic vibrations (cm^-1): 22, 26, 46, 75, 96, 112, 149, 177, 243, 259, 278, 293, 333, 348, 382, 426, 450, 493, 505, 526, 558, 608, 636, 639, 651, 680, 716, 735, 743, 752, 766, 783, 816, 873, 887, 908, 924, 997, 1031, 1056, 1142, 1144, 1174, 1190, 1263, 1270, 1311, 1326, 1344, 1349, 1373, 1391, 1438, 1448, 1456, 1572, 1580, 1636, 1700, 3188, 3230, 3232, 3240, 3291, 3565, 3570
Zero-point energy: 421 kJ/mol
Entropy at 298.15 K (vibrations below 60 cm^-1 counted as 60): 518.3 J/(mol K)
Rotational constants (GHz): 0.531, 0.370, 0.287